## Bond lengths and angles (computed, isolated molecules, atoms numbered as in the SMILES, hydrogens last)

### CO[C@H](N)COC(C)=O

bond: length (Å)
- C1-O2: 1.416
- O2-C3: 1.420
- C3-N4: 1.430
- C3-C5: 1.520
- C5-O6: 1.432
- O6-C7: 1.350
- C7-C8: 1.499
- C7=O9: 1.203
- C1-H10: 1.086
- C1-H11: 1.091
- C1-H12: 1.095
- C3-H13: 1.097
- N4-H14: 1.011
- N4-H15: 1.012
- C5-H16: 1.086
- C5-H17: 1.086
- C8-H18: 1.084
- C8-H19: 1.088
- C8-H20: 1.088

angle: value (degrees)
- C1-O2-C3: 113.7
- O2-C3-N4: 110.2
- O2-C3-C5: 111.5
- N4-C3-C5: 109.5
- C3-C5-O6: 109.1
- C5-O6-C7: 116.6
- O6-C7-C8: 110.5
- O6-C7-O9: 124.2
- C8-C7-O9: 125.3

### CN(C)[C@H]1CCC[C@@H](N(C)C)O1

bond: length (Å)
- C1-N2: 1.455
- N2-C3: 1.456
- N2-C4: 1.430
- C4-C5: 1.516
- C5-C6: 1.524
- C6-C7: 1.526
- C7-C8: 1.521
- C8-N9: 1.446
- N9-C10: 1.457
- N9-C11: 1.453
- C8-O12: 1.413
- O12-C4: 1.435
- C1-H13: 1.097
- C1-H14: 1.089
- C1-H15: 1.089
- C3-H16: 1.087
- C3-H17: 1.096
- C3-H18: 1.089
- C4-H19: 1.099
- C5-H20: 1.090
- C5-H21: 1.090
- C6-H22: 1.090
- C6-H23: 1.094
- C7-H24: 1.089
- C7-H25: 1.092
- C8-H26: 1.113
- C10-H27: 1.085
- C10-H28: 1.088
- C10-H29: 1.102
- C11-H30: 1.102
- C11-H31: 1.088
- C11-H32: 1.086

angle: value (degrees)
- C1-N2-C3: 110.3
- C1-N2-C4: 111.8
- C3-N2-C4: 114.6
- N2-C4-C5: 114.5
- N2-C4-O12: 110.0
- C5-C4-O12: 108.9
- C4-C5-C6: 108.8
- C5-C6-C7: 111.1
- C6-C7-C8: 110.0
- C7-C8-N9: 113.4
- C7-C8-O12: 109.9
- N9-C8-O12: 106.4
- C8-N9-C10: 110.5
- C8-N9-C11: 111.6

### CNCC[C@](/C=N/O)(O[C@@H]1[C@H](O)[C@H]1OC)[Si](C)(C)C

bond: length (Å)
- C1-N2: 1.454
- N2-C3: 1.454
- C3-C4: 1.522
- C4-C5: 1.535
- C5-C6: 1.503
- C6=N7: 1.273
- N7-O8: 1.402
- C5-O9: 1.451
- O9-C10: 1.396
- C10-C11: 1.502
- C11-O12: 1.391
- C11-C13: 1.509
- C13-O14: 1.388
- O14-C15: 1.417
- C5-Si16: 1.936
- Si16-C17: 1.864
- Si16-C18: 1.869
- Si16-C19: 1.869
- C13-C10: 1.498
- C1-H20: 1.098
- C1-H21: 1.088
- C1-H22: 1.089
- N2-H23: 1.012
- C3-H24: 1.090
- C3-H25: 1.100
- C4-H26: 1.093
- C4-H27: 1.091
- C6-H28: 1.090
- O8-H29: 0.960
- C10-H30: 1.083
- C11-H31: 1.082
- O12-H32: 0.963
- C13-H33: 1.087
- C15-H34: 1.086
- C15-H35: 1.093
- C15-H36: 1.092
- C17-H37: 1.090
- C17-H38: 1.090
- C17-H39: 1.093
- C18-H40: 1.092
- C18-H41: 1.090
- C18-H42: 1.089
- C19-H43: 1.092
- C19-H44: 1.090
- C19-H45: 1.089

angle: value (degrees)
- C1-N2-C3: 112.1
- N2-C3-C4: 109.6
- C3-C4-C5: 115.3
- C4-C5-C6: 109.6
- C4-C5-O9: 104.6
- C4-C5-Si16: 108.2
- C6-C5-O9: 107.1
- C6-C5-Si16: 114.5
- O9-C5-Si16: 112.4
- C5-C6-N7: 120.5
- C6-N7-O8: 110.8
- C5-O9-C10: 115.6
- O9-C10-C11: 113.4
- O9-C10-C13: 118.8

### CNCC[C@](/C=N\O)(O[C@H]1[C@@H](O)[C@H]1OC)[Si](C)(C)C

bond: length (Å)
- C1-N2: 1.454
- N2-C3: 1.455
- C3-C4: 1.521
- C4-C5: 1.533
- C5-C6: 1.504
- C6=N7: 1.275
- N7-O8: 1.413
- C5-O9: 1.455
- O9-C10: 1.388
- C10-C11: 1.503
- C11-O12: 1.389
- C11-C13: 1.517
- C13-O14: 1.382
- O14-C15: 1.421
- C5-Si16: 1.946
- Si16-C17: 1.868
- Si16-C18: 1.867
- Si16-C19: 1.871
- C13-C10: 1.515
- C1-H20: 1.098
- C1-H21: 1.088
- C1-H22: 1.090
- N2-H23: 1.012
- C3-H24: 1.099
- C3-H25: 1.092
- C4-H26: 1.088
- C4-H27: 1.095
- C6-H28: 1.083
- O8-H29: 0.960
- C10-H30: 1.083
- C11-H31: 1.080
- O12-H32: 0.964
- C13-H33: 1.087
- C15-H34: 1.090
- C15-H35: 1.086
- C15-H36: 1.093
- C17-H37: 1.092
- C17-H38: 1.089
- C17-H39: 1.091
- C18-H40: 1.092
- C18-H41: 1.091
- C18-H42: 1.087
- C19-H43: 1.092
- C19-H44: 1.091
- C19-H45: 1.089

angle: value (degrees)
- C1-N2-C3: 111.9
- N2-C3-C4: 109.9
- C3-C4-C5: 114.0
- C4-C5-C6: 110.6
- C4-C5-O9: 104.0
- C4-C5-Si16: 109.1
- C6-C5-O9: 108.5
- C6-C5-Si16: 115.9
- O9-C5-Si16: 108.1
- C5-C6-N7: 128.3
- C6-N7-O8: 111.0
- C5-O9-C10: 116.7
- O9-C10-C11: 112.1
- O9-C10-C13: 118.7

### COC(=O)[C@H](Br)Cc1ccc(F)cc1

bond: length (Å)
- C1-O2: 1.434
- O2-C3: 1.334
- C3=O4: 1.203
- C3-C5: 1.513
- C5-Br6: 1.955
- C5-C7: 1.519
- C7-C8: 1.508
- C8:C9: 1.395
- C9:C10: 1.391
- C10:C11: 1.382
- C11-F12: 1.343
- C11:C13: 1.383
- C13:C14: 1.390
- C14:C8: 1.395
- C1-H15: 1.083
- C1-H16: 1.087
- C1-H17: 1.087
- C5-H18: 1.085
- C7-H19: 1.089
- C7-H20: 1.089
- C9-H21: 1.081
- C10-H22: 1.080
- C13-H23: 1.080
- C14-H24: 1.083

angle: value (degrees)
- C1-O2-C3: 114.3
- O2-C3-O4: 124.6
- O2-C3-C5: 111.1
- O4-C3-C5: 124.4
- C3-C5-Br6: 105.9
- C3-C5-C7: 112.5
- Br6-C5-C7: 110.4
- C5-C7-C8: 110.5
- C7-C8-C9: 121.0
- C7-C8-C14: 120.2
- C9-C8-C14: 118.8
- C8-C9-C10: 120.9
- C9-C10-C11: 118.5
- C10-C11-F12: 118.9

### CC(C)(C)c1ccc(S(C)(=O)=O)cn1

bond: length (Å)
- C1-C2: 1.525
- C2-C3: 1.532
- C2-C4: 1.532
- C2-C5: 1.520
- C5:C6: 1.397
- C6:C7: 1.387
- C7:C8: 1.386
- C8-S9: 1.760
- S9-C10: 1.767
- S9=O11: 1.433
- S9=O12: 1.432
- C8:C13: 1.392
- C13:N14: 1.329
- N14:C5: 1.343
- C1-H15: 1.091
- C1-H16: 1.090
- C1-H17: 1.091
- C3-H18: 1.088
- C3-H19: 1.091
- C3-H20: 1.090
- C4-H21: 1.088
- C4-H22: 1.090
- C4-H23: 1.091
- C6-H24: 1.078
- C7-H25: 1.081
- C10-H26: 1.086
- C10-H27: 1.086
- C10-H28: 1.088
- C13-H29: 1.083

angle: value (degrees)
- C1-C2-C3: 109.2
- C1-C2-C4: 109.2
- C1-C2-C5: 112.3
- C3-C2-C4: 109.3
- C3-C2-C5: 108.3
- C4-C2-C5: 108.4
- C2-C5-C6: 123.2
- C2-C5-N14: 115.1
- C6-C5-N14: 121.8
- C5-C6-C7: 119.5
- C6-C7-C8: 118.1
- C7-C8-S9: 120.5
- C7-C8-C13: 119.1
- S9-C8-C13: 120.4